Molecules relaxed and distorted: computed positions (Å); atoms in the order of the SMILES, hydrogens last

CC#CC(O)(O)CCC(=O)O:

0.234 eV higher:
atom x y z
C1 -2.049 -1.907 -3.258
C2 -1.452 -1.368 -2.040
C3 -0.973 -0.923 -1.027
C4 -0.356 -0.389 0.202
O5 -1.405 0.005 1.032
O6 0.438 -1.385 0.822
C7 0.606 0.758 -0.149
C8 1.755 1.098 0.842
C9 1.244 1.630 2.178
O10 0.106 1.711 2.579
O11 2.278 2.077 2.905
H12 -2.677 -1.159 -3.739
H13 -2.668 -2.773 -3.028
H14 -1.279 -2.215 -3.962
H15 -1.036 0.602 1.700
H16 -0.153 -2.114 1.028
H17 0.003 1.643 -0.344
H18 1.104 0.491 -1.080
H19 2.429 1.731 0.454
H20 2.238 0.127 1.117
H21 1.908 2.412 3.732

Relaxed:
atom x y z
C1 -2.049 -1.907 -3.258
C2 -1.452 -1.368 -2.040
C3 -0.973 -0.923 -1.027
C4 -0.356 -0.389 0.202
O5 -1.405 0.005 1.032
O6 0.438 -1.385 0.822
C7 0.606 0.758 -0.149
C8 1.697 1.043 0.875
C9 1.244 1.630 2.178
O10 0.106 1.711 2.579
O11 2.278 2.077 2.905
H12 -2.677 -1.159 -3.739
H13 -2.668 -2.773 -3.028
H14 -1.279 -2.215 -3.962
H15 -1.036 0.602 1.700
H16 -0.153 -2.114 1.028
H17 0.003 1.643 -0.344
H18 1.104 0.491 -1.080
H19 2.429 1.731 0.454
H20 2.238 0.127 1.117
H21 1.908 2.412 3.732

O=C(CC1CCC1)[C@@H](O)[SiH3]:

Relaxed:
atom x y z
O1 -1.752 -0.754 0.885
C2 -0.719 -0.143 1.077
C3 0.433 -0.166 0.104
C4 0.017 -0.550 -1.297
C5 -0.822 0.449 -2.124
C6 -0.022 0.009 -3.369
C7 1.078 -0.512 -2.418
C8 -0.568 0.655 2.344
O9 -1.743 0.576 3.125
Si10 0.866 0.047 3.430
H11 1.168 -0.881 0.494
H12 0.929 0.808 0.110
H13 -0.483 -1.518 -1.281
H14 -0.580 1.477 -1.847
H15 -1.902 0.323 -2.127
H16 -0.518 -0.813 -3.882
H17 0.252 0.769 -4.096
H18 1.819 0.263 -2.219
H19 1.589 -1.437 -2.671
H20 -0.372 1.693 2.048
H21 -2.350 0.029 2.601
H22 0.710 -1.403 3.645
H23 2.158 0.311 2.763
H24 0.809 0.773 4.708

3.438 eV higher:
atom x y z
O1 -1.790 -0.789 0.875
C2 -0.682 -0.123 0.926
C3 0.472 -0.116 0.107
C4 0.001 -0.546 -1.221
C5 -0.820 0.484 -2.097
C6 -0.012 -0.005 -3.436
C7 1.057 -0.591 -2.453
C8 -0.454 0.732 2.291
O9 -1.673 0.600 3.319
Si10 0.847 0.067 3.423
H11 1.258 -0.848 0.592
H12 0.986 0.699 0.168
H13 -0.499 -1.567 -1.293
H14 -0.628 1.461 -1.753
H15 -1.760 0.324 -2.177
H16 -0.503 -0.804 -3.901
H17 0.342 0.706 -4.030
H18 1.762 0.310 -2.260
H19 1.662 -1.454 -2.679
H20 -0.347 1.716 1.986
H21 -2.436 0.027 2.725
H22 0.641 -1.291 3.604
H23 2.147 0.399 2.820
H24 0.924 0.751 4.658

NC[C@@H](O)[C@@H](O)COc1ccccc1:

Relaxed:
atom x y z
N1 -3.395 -0.183 0.175
C2 -2.461 0.755 -0.464
C3 -1.798 1.632 0.587
O4 -2.779 2.428 1.236
C5 -1.026 0.845 1.648
O6 -1.923 0.182 2.527
C7 -0.056 -0.169 1.075
O8 0.793 0.507 0.165
C9 1.762 -0.229 -0.448
C10 2.598 0.474 -1.317
C11 3.610 -0.190 -1.989
C12 3.802 -1.559 -1.805
C13 2.968 -2.250 -0.940
C14 1.944 -1.595 -0.254
H15 -4.218 0.329 0.471
H16 -3.714 -0.872 -0.494
H17 -2.953 1.409 -1.190
H18 -1.699 0.185 -0.996
H19 -1.107 2.306 0.082
H20 -2.973 1.983 2.070
H21 -0.474 1.562 2.258
H22 -2.515 -0.325 1.946
H23 -0.607 -0.968 0.569
H24 0.522 -0.613 1.889
H25 2.438 1.534 -1.445
H26 4.254 0.362 -2.659
H27 4.592 -2.076 -2.331
H28 3.106 -3.311 -0.785
H29 1.309 -2.153 0.416

1.090 eV higher:
atom x y z
N1 -3.395 -0.183 0.175
C2 -2.614 0.869 -0.358
C3 -1.798 1.632 0.587
O4 -2.779 2.428 1.236
C5 -1.026 0.845 1.648
O6 -1.923 0.182 2.527
C7 -0.056 -0.169 1.075
O8 0.793 0.507 0.165
C9 1.762 -0.229 -0.448
C10 2.598 0.474 -1.317
C11 3.610 -0.190 -1.989
C12 3.802 -1.559 -1.805
C13 2.968 -2.250 -0.940
C14 1.944 -1.595 -0.254
H15 -4.218 0.329 0.471
H16 -3.714 -0.872 -0.494
H17 -2.953 1.409 -1.190
H18 -1.699 0.185 -0.996
H19 -1.107 2.306 0.082
H20 -2.973 1.983 2.070
H21 -0.474 1.562 2.258
H22 -2.515 -0.325 1.946
H23 -0.607 -0.968 0.569
H24 0.522 -0.613 1.889
H25 2.438 1.534 -1.445
H26 4.254 0.362 -2.659
H27 4.592 -2.076 -2.331
H28 3.106 -3.311 -0.785
H29 1.309 -2.153 0.416

CCCOC(C)=O:

Relaxed:
atom x y z
C1 1.390 -0.239 1.897
C2 1.762 0.364 0.551
C3 0.921 -0.168 -0.585
O4 -0.441 0.226 -0.341
C5 -1.323 -0.182 -1.268
C6 -2.711 0.275 -0.930
O7 -1.018 -0.830 -2.236
H8 2.029 0.147 2.689
H9 0.358 -0.007 2.152
H10 1.495 -1.324 1.878
H11 2.806 0.144 0.315
H12 1.667 1.450 0.584
H13 0.965 -1.256 -0.644
H14 1.233 0.234 -1.548
H15 -2.730 1.358 -0.839
H16 -3.010 -0.144 0.029
H17 -3.394 -0.049 -1.707

0.596 eV higher:
atom x y z
C1 1.390 -0.239 1.897
C2 1.762 0.364 0.551
C3 0.959 -0.119 -0.700
O4 -0.441 0.226 -0.341
C5 -1.323 -0.182 -1.268
C6 -2.711 0.275 -0.930
O7 -1.018 -0.830 -2.236
H8 2.029 0.147 2.689
H9 0.358 -0.007 2.152
H10 1.495 -1.324 1.878
H11 2.806 0.144 0.315
H12 1.667 1.450 0.584
H13 0.965 -1.256 -0.644
H14 1.233 0.234 -1.548
H15 -2.730 1.358 -0.839
H16 -3.010 -0.144 0.029
H17 -3.394 -0.049 -1.707

C=C(c1ccco1)[C@@H]1CO1:

3.710 eV higher:
atom x y z
C1 -0.619 -1.979 0.267
C2 -0.382 -0.755 0.152
C3 0.505 -0.031 -0.466
C4 0.972 1.222 -0.731
C5 2.091 1.259 -1.426
C6 2.464 -0.164 -1.532
O7 1.593 -0.952 -1.048
C8 -1.615 0.137 0.562
C9 -1.956 0.427 1.933
O10 -2.833 -0.327 1.330
H11 0.239 -2.670 -0.045
H12 -1.332 -2.398 0.697
H13 0.188 1.983 -0.487
H14 2.575 2.136 -1.805
H15 3.341 -0.383 -2.042
H16 -2.008 0.891 -0.191
H17 -2.306 1.414 2.180
H18 -1.177 0.075 2.540

Relaxed:
atom x y z
C1 -0.567 -2.057 0.316
C2 -0.525 -0.735 0.107
C3 0.585 -0.066 -0.544
C4 0.854 1.253 -0.769
C5 2.108 1.299 -1.456
C6 2.503 0.011 -1.595
O7 1.591 -0.835 -1.047
C8 -1.635 0.156 0.541
C9 -1.839 0.480 1.956
O10 -2.687 -0.449 1.278
H11 0.250 -2.692 0.006
H12 -1.427 -2.498 0.794
H13 0.238 2.084 -0.479
H14 2.639 2.169 -1.798
H15 3.364 -0.452 -2.039
H16 -1.971 0.880 -0.194
H17 -2.311 1.413 2.232
H18 -1.172 0.036 2.684

C=CC/C=C/[C@@H]1C[C@@H]1c1ccc(C)cc1:

2.073 eV higher:
atom x y z
C1 0.773 3.758 -3.310
C2 0.529 2.742 -2.630
C3 1.016 1.250 -2.918
C4 1.847 0.772 -1.803
C5 1.507 -0.166 -1.022
C6 2.327 -0.758 0.033
C7 2.329 -2.227 0.499
C8 1.767 -1.204 1.337
C9 0.174 -1.019 1.541
C10 -0.567 -2.175 1.587
C11 -1.976 -1.990 1.717
C12 -2.542 -0.748 1.886
C13 -4.006 -0.601 2.123
C14 -1.745 0.387 1.893
C15 -0.366 0.280 1.680
H16 0.451 4.727 -3.095
H17 1.379 3.717 -4.249
H18 -0.116 2.822 -1.700
H19 0.066 0.591 -2.994
H20 1.481 1.314 -3.853
H21 2.824 1.336 -1.682
H22 0.578 -0.744 -1.096
H23 3.327 -0.205 0.268
H24 1.573 -2.804 -0.086
H25 3.141 -2.715 0.725
H26 2.262 -0.933 2.265
H27 -0.160 -3.126 1.463
H28 -2.644 -2.851 1.745
H29 -4.436 0.062 1.354
H30 -4.401 -0.242 3.158
H31 -4.615 -1.488 1.912
H32 -2.169 1.367 1.991
H33 0.292 1.070 1.660

Relaxed:
atom x y z
C1 0.772 3.749 -3.373
C2 0.493 2.685 -2.622
C3 0.958 1.288 -2.919
C4 1.842 0.765 -1.824
C5 1.518 -0.252 -1.022
C6 2.359 -0.738 0.083
C7 2.299 -2.196 0.474
C8 1.702 -1.169 1.386
C9 0.228 -1.043 1.554
C10 -0.611 -2.152 1.572
C11 -1.988 -2.004 1.732
C12 -2.561 -0.746 1.879
C13 -4.045 -0.578 2.055
C14 -1.717 0.367 1.864
C15 -0.348 0.222 1.703
H16 0.424 4.736 -3.105
H17 1.359 3.657 -4.279
H18 -0.091 2.808 -1.716
H19 0.094 0.627 -3.022
H20 1.491 1.287 -3.871
H21 2.783 1.285 -1.672
H22 0.567 -0.757 -1.167
H23 3.319 -0.248 0.183
H24 1.615 -2.812 -0.093
H25 3.214 -2.683 0.773
H26 2.279 -0.935 2.271
H27 -0.188 -3.142 1.461
H28 -2.621 -2.882 1.741
H29 -4.440 0.157 1.354
H30 -4.282 -0.232 3.062
H31 -4.567 -1.519 1.892
H32 -2.141 1.358 1.970
H33 0.289 1.097 1.676